Reaction energies, computed (gas phase, 298.15 K, from a machine-learned potential, ±1 kcal/mol)

{"reaction": "O=C(OC1CCCCO1)c1nnsn1 + water, O → O=C(O)c1nnsn1 + OC1CCCCO1", "type": "hydrolysis of the C(=O)-O bond", "delta_h_kcal_per_mol": 2.5, "gibbs_energy_of_reaction_kcal_per_mol": 1.1}
{"reaction": "O=C(OC1CCNC(B(O)O)C1)N1CCCCCC1 + chlorine, ClCl → O=C(OC1CC(Cl)NC(B(O)O)C1)N1CCCCCC1 + hydrogen chloride, Cl", "type": "chlorination of a saturated carbon", "delta_h_kcal_per_mol": -29.5, "gibbs_energy_of_reaction_kcal_per_mol": -29.6}
{"reaction": "O=C(OC1CCNCNC1)Sc1cnncn1 + water, O → O=C(O)Sc1cnncn1 + OC1CCNCNC1", "type": "hydrolysis of the C(=O)-O bond", "delta_h_kcal_per_mol": 0.1, "gibbs_energy_of_reaction_kcal_per_mol": -1.1}
{"reaction": "O=C(OC1CNC2CCCCC21)c1cccc2nncnc12 + water, O → O=C(O)c1cccc2nncnc12 + OC1CNC2CCCCC12", "type": "hydrolysis of the C(=O)-O bond", "delta_h_kcal_per_mol": 1.5, "gibbs_energy_of_reaction_kcal_per_mol": -0.6}
{"reaction": "O=C(OC1Cc2scnc2CCS1)C1CCCC(CCO)N1 → O=CCC1CCCC(C(=O)OC2Cc3scnc3CCS2)N1 + hydrogen, [H][H]", "type": "loss of hydrogen from the alcohol", "delta_h_kcal_per_mol": 18.5, "gibbs_energy_of_reaction_kcal_per_mol": 9.8}
{"reaction": "O=C(OC1OCCc2cnc3ccccc3c21)C1CN1 + chlorine, ClCl → O=C(OC1OCCc2cnc3ccccc3c21)C1(Cl)CN1 + hydrogen chloride, Cl", "type": "chlorination of a saturated carbon", "delta_h_kcal_per_mol": -26.2, "gibbs_energy_of_reaction_kcal_per_mol": -25.2}
{"reaction": "O=C(OC=NO)C(Cl)n1nnnc1Br + water, O → O=C(O)C(Cl)n1nnnc1Br + OC=NO", "type": "hydrolysis of the C(=O)-O bond", "delta_h_kcal_per_mol": -7.5, "gibbs_energy_of_reaction_kcal_per_mol": -9.1}
{"reaction": "O=C(OCCNC1CCCOC1)C1CCCSC1 + chlorine, ClCl → O=C(OCCNC1CCCOC1)C1CSCCC1Cl + hydrogen chloride, Cl", "type": "chlorination of a saturated carbon", "delta_h_kcal_per_mol": -31.8, "gibbs_energy_of_reaction_kcal_per_mol": -30.9}